Distorted molecules: calculated positions (Å), relaxed positions (Å), forces (eV/Å, ±0.009) and work on the way back, half of force times distance (eV); atoms in the order of the SMILES, hydrogens last

CC(=O)CCC(=O)/C=C(\O)C#N

atom x y z x0 y0 z0 Fx Fy Fz work
C1 -1.769 -2.715 -0.687 -1.898 -2.806 -0.762 -4.451 -4.789 -3.532 0.637
C2 -1.239 -1.362 -0.938 -1.344 -1.413 -0.857 -1.033 -2.577 2.242 0.211
O3 -1.889 -0.434 -0.554 -1.984 -0.436 -0.536 -0.223 1.749 -0.328 0.006
C4 0.159 -1.393 -1.403 0.077 -1.284 -1.372 -0.828 4.732 1.070 0.308
C5 0.614 0.175 -0.925 0.600 0.127 -1.212 1.481 -6.520 -20.064 3.025
C6 0.588 0.536 0.251 0.728 0.519 0.238 3.176 6.566 15.386 0.066
O7 0.840 -0.208 1.197 0.792 -0.340 1.121 -0.733 -3.864 1.039 0.233
C8 0.773 1.960 0.755 0.814 1.935 0.559 -4.584 -5.724 -28.746 2.795
C9 0.971 2.380 1.780 0.972 2.322 1.848 2.204 0.737 14.009 0.456
O10 1.078 1.607 2.745 1.058 1.504 2.886 0.654 -6.531 8.199 0.908
C11 0.898 3.633 2.044 1.063 3.721 2.187 1.143 8.931 2.600 0.673
N12 1.078 4.716 2.407 1.139 4.850 2.429 -0.470 0.385 -0.135 0.010
H13 -1.462 -3.356 0.101 -1.405 -3.322 0.063 1.246 0.286 1.128 0.019
H14 -1.572 -3.511 -1.635 -1.688 -3.371 -1.670 -0.230 2.278 2.089 0.136
H15 -2.988 -2.892 -0.560 -2.967 -2.771 -0.576 2.946 1.345 -0.470 0.116
H16 0.013 -1.500 -2.491 0.080 -1.580 -2.423 1.391 -0.178 0.400 0.067
H17 0.702 -2.015 -0.758 0.704 -2.001 -0.842 0.851 -1.623 -0.063 -0.008
H18 1.734 0.123 -1.716 1.593 0.224 -1.659 -2.705 0.909 3.104 0.325
H19 -0.052 0.675 -1.634 -0.049 0.844 -1.711 0.411 0.902 0.515 0.057
H20 0.835 2.757 -0.300 0.743 2.682 -0.215 -0.601 -2.100 3.322 0.248
H21 0.948 0.399 2.641 0.973 0.594 2.503 0.354 5.085 -1.766 0.622

Sum of the work: 10.912 eV. Energy above the relaxed shape: 10.522 eV

CCCC(=O)/C=C(\O)CC(C)=O

atom x y z x0 y0 z0 Fx Fy Fz work
C1 -0.815 -1.897 -3.144 -0.792 -1.902 -3.148 2.011 0.698 0.652 0.020
C2 0.377 -2.569 -2.418 0.356 -2.604 -2.436 -2.255 -1.537 -0.353 0.054
C3 0.332 -2.355 -0.946 0.338 -2.362 -0.935 0.637 -0.974 0.983 0.011
C4 0.669 -0.987 -0.537 0.691 -0.947 -0.542 1.286 2.517 -1.171 0.067
O5 1.270 -0.213 -1.356 1.292 -0.207 -1.333 -0.835 -1.093 1.141 0.001
C6 0.350 -0.502 0.772 0.337 -0.503 0.789 -1.295 -2.067 1.146 0.019
C7 0.631 0.751 1.162 0.659 0.750 1.205 0.289 0.396 1.298 0.032
O8 1.286 1.600 0.424 1.305 1.616 0.432 0.403 0.828 -1.029 0.006
C9 0.297 1.305 2.522 0.291 1.289 2.551 0.243 -0.462 0.310 0.007
C10 -0.922 2.198 2.459 -0.944 2.187 2.458 -0.099 0.417 -0.247 -0.001
C11 -0.778 3.563 1.929 -0.738 3.578 1.930 1.925 1.933 0.433 0.053
O12 -2.010 1.820 2.797 -2.025 1.768 2.801 -0.764 -0.954 0.553 0.032
H13 -0.744 -0.812 -3.030 -0.742 -0.825 -2.995 -0.179 -0.128 0.166 0.004
H14 -0.745 -2.079 -4.182 -0.761 -2.089 -4.220 -0.058 -0.336 -1.162 0.024
H15 -1.735 -2.254 -2.780 -1.754 -2.255 -2.775 -1.176 -0.388 0.479 0.013
H16 1.290 -2.238 -2.798 1.307 -2.259 -2.839 1.412 0.571 -0.698 0.020
H17 0.314 -3.672 -2.574 0.300 -3.679 -2.616 0.097 0.731 -0.102 -0.001
H18 1.098 -3.005 -0.445 1.064 -3.007 -0.429 -0.599 0.383 -0.253 0.008
H19 -0.628 -2.625 -0.511 -0.636 -2.609 -0.507 -0.123 -0.123 0.033 0.000
H20 -0.166 -1.189 1.506 -0.197 -1.163 1.454 0.605 0.943 -1.024 0.030
H21 1.436 1.149 -0.455 1.460 1.137 -0.428 0.014 -0.122 0.053 0.002
H22 1.171 1.830 2.936 1.137 1.862 2.933 -0.279 0.009 -0.379 0.005
H23 0.057 0.494 3.200 0.053 0.471 3.226 -0.088 -0.153 0.000 0.002
H24 -0.213 3.542 0.982 -0.212 3.540 0.977 -0.411 0.101 0.239 -0.001
H25 -1.732 4.094 1.864 -1.694 4.080 1.826 0.267 -0.336 -0.106 0.009
H26 -0.084 4.158 2.638 -0.102 4.131 2.622 -1.028 -0.851 -0.963 0.028

Sum of the work: 0.444 eV. Energy above the relaxed shape: 0.446 eV

C=CO[C@H](/C=C/P(C)C)[C@H]1CO1

atom x y z x0 y0 z0 Fx Fy Fz work
C1 2.396 -1.940 0.732 2.441 -1.733 0.728 0.506 0.008 7.109 -0.002
C2 1.470 -1.753 1.712 1.501 -1.618 1.665 3.561 -0.412 -3.086 0.100
O3 0.208 -1.687 1.525 0.153 -1.576 1.499 -2.337 2.009 3.165 0.135
C4 -0.252 -1.805 0.328 -0.356 -1.824 0.197 -4.303 -1.741 -7.111 0.706
C5 -0.253 -0.601 -0.851 -0.325 -0.624 -0.703 0.924 3.282 6.459 0.407
C6 0.054 0.759 -0.333 0.089 0.590 -0.336 -3.409 -8.864 -4.389 0.696
P7 0.132 1.871 -1.517 0.098 1.991 -1.488 -0.011 6.863 -2.318 0.378
C8 1.851 2.480 -1.131 1.820 2.569 -1.201 -0.967 5.747 2.039 0.199
C9 -0.719 3.441 -0.611 -0.776 3.220 -0.435 -2.855 -31.139 16.297 4.956
C10 -1.886 -2.224 0.593 -1.754 -2.355 0.422 8.165 -7.530 -0.348 1.062
C11 -2.930 -1.458 0.347 -2.935 -1.503 0.341 -6.723 -4.686 2.469 0.115
O12 -2.700 -2.410 -0.673 -2.595 -2.402 -0.724 1.362 0.801 0.605 0.059
H13 3.375 -1.913 1.176 3.472 -1.767 1.044 0.455 -0.169 -0.441 0.039
H14 2.270 -1.747 -0.207 2.230 -1.773 -0.328 -0.824 0.508 -5.394 0.336
H15 1.690 -1.547 2.684 1.744 -1.541 2.715 0.966 -0.095 2.597 0.066
H16 0.340 -2.630 -0.226 0.231 -2.629 -0.264 -1.342 0.578 0.785 0.059
H17 -0.755 -0.758 -1.776 -0.685 -0.799 -1.711 0.000 -0.362 -0.605 -0.012
H18 0.439 0.801 0.548 0.444 0.743 0.682 2.177 0.421 5.626 0.370
H19 2.041 3.654 -1.493 1.954 3.545 -1.668 -0.608 -3.165 -0.073 0.205
H20 2.418 1.802 -1.639 2.519 1.873 -1.662 2.537 -1.424 -0.846 0.087
H21 2.117 2.781 -0.009 2.048 2.651 -0.138 -0.651 -1.766 -1.972 0.264
H22 -0.389 3.313 0.631 -0.347 3.277 0.567 0.260 1.026 -3.462 0.098
H23 -1.752 2.947 -0.195 -1.828 2.950 -0.356 1.515 1.837 -2.145 0.118
H24 -0.674 4.150 -0.917 -0.713 4.203 -0.903 1.296 26.414 -11.344 0.595
H25 -1.916 -3.381 1.215 -1.793 -3.237 1.051 -0.028 4.029 -1.391 0.402
H26 -3.774 -1.829 0.994 -3.821 -1.779 0.898 0.238 0.656 -0.597 0.039
H27 -3.049 -0.527 0.243 -2.814 -0.455 0.105 0.099 7.171 -1.631 0.382

Sum of the work: 11.861 eV. Energy above the relaxed shape: 10.937 eV

CCOC(=O)/C=C\Br

atom x y z x0 y0 z0 Fx Fy Fz work
C1 -0.810 2.575 0.277 -0.834 2.595 0.271 -1.824 1.302 0.388 0.034
C2 0.224 1.584 -0.027 0.241 1.585 -0.035 1.740 -0.191 -1.021 0.019
O3 -0.352 0.290 0.083 -0.350 0.281 0.105 -0.247 -0.263 0.263 0.004
C4 0.502 -0.726 -0.163 0.484 -0.745 -0.146 -4.413 -1.558 1.052 0.063
O5 1.600 -0.606 -0.498 1.637 -0.609 -0.465 4.294 0.619 -1.168 0.059
C6 -0.238 -2.032 0.024 -0.238 -2.022 0.032 0.883 -0.966 -0.310 -0.006
C7 0.288 -3.293 -0.154 0.265 -3.246 -0.130 -0.362 3.575 0.247 0.091
Br8 2.027 -3.706 -0.622 2.012 -3.682 -0.627 0.249 -0.090 -0.077 -0.003
H9 -0.440 3.613 0.186 -0.428 3.601 0.183 -0.008 -0.583 -0.043 0.004
H10 -1.666 2.469 -0.426 -1.665 2.496 -0.424 0.500 0.094 0.480 0.002
H11 -1.210 2.475 1.312 -1.210 2.462 1.283 0.323 -0.080 -0.727 0.011
H12 0.640 1.693 -1.067 0.626 1.687 -1.049 -0.394 0.001 0.932 0.011
H13 1.076 1.661 0.661 1.084 1.661 0.650 -0.148 -0.092 -0.153 0.000
H14 -1.286 -1.920 0.301 -1.275 -1.945 0.324 0.290 -0.268 -0.055 0.004
H15 -0.335 -4.106 0.000 -0.346 -4.119 0.028 -0.881 -1.500 0.191 0.017

Sum of the work: 0.311 eV. Energy above the relaxed shape: 0.307 eV